## Conformers, calculated (gas phase, atoms numbered as in the SMILES, hydrogens last, ±0.1 kcal/mol)

### CC(C)n1ncc(N[C@@H]2CCCC[C@H]2NN)n1

{"conformer": "1", "shape": "C1-C2-N4-N5 -120°; C6-C7-N8-C9 22°; C7-N8-C9-C10 -86°; C13-C14-N15-N16 59°; C14-N15-N16-H38 86°; N8 on C9 equatorial; N15 on C14 equatorial", "delta_e_kcal_per_mol": 0.00}
{"conformer": "2", "shape": "C1-C2-N4-N5 -120°; C6-C7-N8-C9 52°; C7-N8-C9-C10 47°; C13-C14-N15-N16 -74°; C14-N15-N16-H38 -92°; N8 on C9 equatorial; N15 on C14 equatorial", "delta_e_kcal_per_mol": 0.99}
{"conformer": "3", "shape": "C1-C2-N4-N5 -57°; C6-C7-N8-C9 -153°; C7-N8-C9-C10 54°; C13-C14-N15-N16 74°; C14-N15-N16-H38 91°; N8 on C9 equatorial; N15 on C14 equatorial", "delta_e_kcal_per_mol": 1.15}
{"conformer": "4", "shape": "C1-C2-N4-N5 -123°; C6-C7-N8-C9 -150°; C7-N8-C9-C10 50°; C13-C14-N15-N16 -163°; C14-N15-N16-H38 83°; N8 on C9 equatorial; N15 on C14 equatorial", "delta_e_kcal_per_mol": 2.22}
{"conformer": "5", "shape": "C1-C2-N4-N5 115°; C6-C7-N8-C9 34°; C7-N8-C9-C10 -149°; C13-C14-N15-N16 -60°; C14-N15-N16-H38 91°; N8 on C9 equatorial; N15 on C14 equatorial", "delta_e_kcal_per_mol": 2.60}

### CC(C)n1ncc([Si](C)(C)CN(C)C)n1

{"conformer": "1", "shape": "C1-C2-N4-N5 68°; C6-C7-Si8-C9 117°; C7-Si8-C11-N12 79°; Si8-C11-N12-C13 171°", "delta_e_kcal_per_mol": 0.00}
{"conformer": "2", "shape": "C1-C2-N4-N5 -133°; C6-C7-Si8-C9 -14°; C7-Si8-C11-N12 80°; Si8-C11-N12-C13 171°", "delta_e_kcal_per_mol": 0.00}
{"conformer": "3", "shape": "C1-C2-N4-N5 65°; C6-C7-Si8-C9 124°; C7-Si8-C11-N12 35°; Si8-C11-N12-C13 60°", "delta_e_kcal_per_mol": 0.05}
{"conformer": "4", "shape": "C1-C2-N4-N5 63°; C6-C7-Si8-C9 105°; C7-Si8-C11-N12 53°; Si8-C11-N12-C13 73°", "delta_e_kcal_per_mol": 0.38}
{"conformer": "5", "shape": "C1-C2-N4-N5 -125°; C6-C7-Si8-C9 69°; C7-Si8-C11-N12 -81°; Si8-C11-N12-C13 66°", "delta_e_kcal_per_mol": 0.40}